# Reaction energies, computed (isolated molecules, 298.15 K, ±0.6 kcal/mol)

reaction: heat of reaction (kcal/mol); Gibbs energy of reaction (kcal/mol)
O=C(O)CC(=S)CBr + methylamine (CN) ⇌ CNC(=O)CC(=S)CBr + water (O): -8.2; -7.6
O=C(O)CC(=S)CBr + methanol (CO) ⇌ COC(=O)CC(=S)CBr + water (O): -5.3; -4.0
O=C(O)CC(=S)CBr + methane (C) ⇌ bromomethane (CBr) + CC(=S)CC(=O)O: 2.4; 0.7
O=C(O)CC(=S)CBr + methane (C) ⇌ CCC(=S)CBr + formic acid (O=CO): 8.3; 6.0
O=C(O)CC(=S)CBr + chlorine (ClCl) ⇌ O=C(O)CC(=S)C(Cl)Br + hydrogen chloride (Cl): -23.4; -22.7
O=C(O)CC(=S)CBr ⇌ CC(=S)CBr + carbon dioxide (O=C=O): -8.6; -19.7
O=C(O)CC(=S)CBr + chlorine (ClCl) ⇌ O=C(O)C(Cl)C(=S)CBr + hydrogen chloride (Cl): -21.2; -20.4
O=C(O)CC(=S)CBr + hydrogen chloride (Cl) ⇌ O=C(O)CC(=S)CCl + hydrogen bromide (Br): 2.5; 2.4